**Calculated conformers (gas phase, atoms numbered as in the SMILES, hydrogens last, from a machine-learned potential, ±0.4 kJ/mol)**

OCC/C=C/[C@H](O)CO:

conformer	shape	relative energy (kJ/mol)
1	H10-O1-C2-C3 -52°; O1-C2-C3-C4 65°; C2-C3-C4-C5 -105°; C4-C5-C6-O7 -126°; C5-C6-O7-H18 -166°; hydrogen bond O7-H···O9 2.19 Å	0.0
2	H10-O1-C2-C3 178°; O1-C2-C3-C4 176°; C2-C3-C4-C5 116°; C4-C5-C6-O7 -122°; C5-C6-O7-H18 60°	2.6
3	H10-O1-C2-C3 -178°; O1-C2-C3-C4 -176°; C2-C3-C4-C5 -117°; C4-C5-C6-O7 -123°; C5-C6-O7-H18 61°	2.9
4	H10-O1-C2-C3 -60°; O1-C2-C3-C4 67°; C2-C3-C4-C5 12°; C4-C5-C6-O7 -117°; C5-C6-O7-H18 46°	3.5
5	H10-O1-C2-C3 178°; O1-C2-C3-C4 63°; C2-C3-C4-C5 -123°; C4-C5-C6-O7 -113°; C5-C6-O7-H18 40°	3.6

OCC/C=C\[C@H](O)CO:

conformer	shape	relative energy (kJ/mol)
1	H10-O1-C2-C3 177°; O1-C2-C3-C4 -69°; C2-C3-C4-C5 97°; C4-C5-C6-O7 -90°; C5-C6-O7-H18 60°; hydrogen bond O7-H···O1 1.94 Å; hydrogen bond O9-H···O7 2.22 Å	0.0
2	H10-O1-C2-C3 -58°; O1-C2-C3-C4 68°; C2-C3-C4-C5 -98°; C4-C5-C6-O7 -122°; C5-C6-O7-H18 49°; hydrogen bond O1-H···O9 2.12 Å	6.2
3	H10-O1-C2-C3 173°; O1-C2-C3-C4 59°; C2-C3-C4-C5 -122°; C4-C5-C6-O7 -151°; C5-C6-O7-H18 177°; hydrogen bond O9-H···O1 1.92 Å	9.7
4	H10-O1-C2-C3 24°; O1-C2-C3-C4 59°; C2-C3-C4-C5 -103°; C4-C5-C6-O7 39°; C5-C6-O7-H18 -165°; hydrogen bond O1-H···O7 1.94 Å; hydrogen bond O7-H···O9 2.21 Å	11.1
5	H10-O1-C2-C3 -178°; O1-C2-C3-C4 -175°; C2-C3-C4-C5 -99°; C4-C5-C6-O7 -129°; C5-C6-O7-H18 62°	14.3

OCC/C=C\[C@H](O)Cc1ccccc1:

conformer	shape	relative energy (kJ/mol)
1	H15-O1-C2-C3 -61°; O1-C2-C3-C4 71°; C2-C3-C4-C5 -106°; C4-C5-C6-O7 -112°; C5-C6-O7-H23 49°	0.0
2	H15-O1-C2-C3 177°; O1-C2-C3-C4 -68°; C2-C3-C4-C5 98°; C4-C5-C6-O7 -91°; C5-C6-O7-H23 58°; hydrogen bond O7-H···O1 1.97 Å	1.8
3	H15-O1-C2-C3 172°; O1-C2-C3-C4 -64°; C2-C3-C4-C5 -113°; C4-C5-C6-O7 -133°; C5-C6-O7-H23 50°	4.0
4	H15-O1-C2-C3 -58°; O1-C2-C3-C4 62°; C2-C3-C4-C5 -97°; C4-C5-C6-O7 -121°; C5-C6-O7-H23 61°	6.9
5	H15-O1-C2-C3 -55°; O1-C2-C3-C4 60°; C2-C3-C4-C5 -101°; C4-C5-C6-O7 -127°; C5-C6-O7-H23 49°	7.1